Calculated reaction enthalpies from bond strengths (gas phase, 298.15 K, bond dissociation enthalpies in kcal/mol, from a machine-learned potential, ±0.5 kcal/mol)

C=CCC=CCCCl + CCl -> CCCCl + C=CCC=CCl; broken C-C in C=CCC=CCCCl 100.8, C-Cl in CCl 83.6; formed C-C in CCCCl 89.6, C-Cl in C=CCC=CCl 95.5; ΔH 184.4 - 185.1 = -0.7 kcal/mol